**Computed geometry (isolated molecules, Å, at the energy minimum)**

31
C10H19NS
H 0.301 0.082 -1.088
H -1.302 1.894 -1.937
H 0.426 -3.598 -1.068
H 2.481 1.272 0.154
C 1.889 0.371 0.344
C -2.207 1.805 0.010
H -1.589 -2.306 -0.205
H -1.340 3.442 -1.101
C 0.491 -2.597 -0.642
N -1.983 0.404 0.349
C 0.234 2.107 -0.448
C -0.654 -2.401 0.356
H 0.403 2.676 0.473
H -2.175 2.373 0.944
C -1.176 2.371 -0.960
C 0.455 0.622 -0.148
H -1.286 -1.384 2.116
C -0.628 0.166 0.847
H 1.903 0.221 1.426
H 0.977 2.451 -1.172
H -0.747 -3.323 0.933
H 0.440 -1.900 -1.477
H -3.215 1.905 -0.392
H 0.449 -1.385 1.869
H -0.520 0.814 1.726
H 2.560 -0.658 -1.430
H -2.142 -0.167 -0.473
S 2.158 -2.476 0.060
C -0.508 -1.264 1.361
C 2.624 -0.775 -0.345
H 3.682 -0.741 -0.082
SMILES: C1CN[C@H]2CCCSCC[C@@H]2C1